# Conformers of OCCc1c[nH]nn1 (calculated, gas phase, atoms numbered as in the SMILES, hydrogens last, from a machine-learned potential, ±0.1 kcal/mol)

| conformer | shape | energy above the lowest (kcal/mol) |
| --- | --- | --- |
| 1 | H9-O1-C2-C3 -53°; O1-C2-C3-C4 69°; C2-C3-C4-C5 134°; hydrogen bond O1-H···N8 2.07 Å | 0.00 |
| 2 | H9-O1-C2-C3 72°; O1-C2-C3-C4 -61°; C2-C3-C4-C5 127° | 1.71 |
| 3 | H9-O1-C2-C3 176°; O1-C2-C3-C4 -66°; C2-C3-C4-C5 57° | 1.94 |
| 4 | H9-O1-C2-C3 69°; O1-C2-C3-C4 63°; C2-C3-C4-C5 -30° | 2.22 |
| 5 | H9-O1-C2-C3 -70°; O1-C2-C3-C4 -180°; C2-C3-C4-C5 105° | 2.68 |